## Isomers (calculated, isolated molecules, 298.15 K)

### C18H30N2O2 (±0.3 kcal/mol)

| isomer | ΔH relative to the lowest isomer listed (kcal/mol) |
| --- | --- |
| O=C(NC1CCCC1)N[C@@]12CCCC[C@H]1C[C@@H]1OCC[C@@H]1C2 | 0.0 |
| O=C(NC1CCCC1)N[C@@]12CCCC[C@@H]1C[C@H]1OCC[C@H]1C2 | 4.7 |
| O=C(NC1CCCC1)N[C@@]12CCCC[C@@H]1C[C@@H]1OCC[C@@H]1C2 | 5.7 |
| O=C(NC1CCCC1)N[C@@]12CCCC[C@@H]1C[C@H]1OCC[C@@H]1C2 | 9.4 |

### C10H19BF3NO3 (±0.3 kcal/mol)

| isomer | ΔH relative to the lowest isomer listed (kcal/mol) |
| --- | --- |
| CCOB(O)[C@@H]1CC[C@@H](OC(F)(F)F)CCCN1 | 0.0 |
| CCOB(O)[C@@H]1CC[C@H](OC(F)(F)F)CCCN1 | 0.3 |

### C11H13NO4 (±0.3 kcal/mol)

| isomer | ΔH relative to the lowest isomer listed (kcal/mol) |
| --- | --- |
| COc1ccc(C/C(CC(=O)O)=N\O)cc1 | 0.0 |
| COc1ccc(C/C(CC(=O)O)=N/O)cc1 | 0.4 |

### C13H13N3O3 (±0.8 kcal/mol)

| isomer | ΔH relative to the lowest isomer listed (kcal/mol) |
| --- | --- |
| CC(=O)Nc1c(C(=O)O)ccc2c1[C@@H](C#N)C[C@H]2N | 0.0 |
| COC(=O)c1cc(OC)ccc1Nc1ccnnc1 | 59.8 |
| O=C(OCc1nnno1)c1ccc2c(c1)CCCC2 | 64.8 |
| CC(=O)[C@@H](O)c1cnc(COc2ccccc2)nn1 | 69.6 |
| NNc1cccc(C(=O)Oc2ccc(NO)cc2)c1 | 82.8 |
| C#CN(C(=O)[C@@H]1CCOC1)c1cnc(C(C)=O)nc1 | 92.8 |

### C12H13F3 (±0.7 kcal/mol)

| isomer | ΔH relative to the lowest isomer listed (kcal/mol) |
| --- | --- |
| CCc1cccc(/C=C/CC(F)(F)F)c1 | 0.0 |
| CC(C)c1cccc(/C=C/C(F)(F)F)c1 | 1.7 |
| CC(C)/C=C/c1cccc(C(F)(F)F)c1 | 2.2 |
| CCC/C=C/c1cccc(C(F)(F)F)c1 | 3.7 |
| FC(F)(F)[C@@H](c1ccccc1)C1CCC1 | 9.6 |

### C15H28F2SSi (±0.3 kcal/mol)

| isomer | ΔH relative to the lowest isomer listed (kcal/mol) |
| --- | --- |
| C[C@@H]1C[C@H](F)[C@@]2(F)CCCC[C@@]2(CS)[C@H]1[Si](C)(C)C | 0.0 |
| C[C@@H]1C[C@@H](F)[C@@]2(F)CCCC[C@@]2(CS)[C@H]1[Si](C)(C)C | 0.9 |
| C[C@@H]1C[C@H](F)[C@@]2(F)CCCC[C@@]2(CS)[C@@H]1[Si](C)(C)C | 2.8 |
| C[C@@H]1C[C@@H](F)[C@@]2(F)CCCC[C@@]2(CS)[C@@H]1[Si](C)(C)C | 3.6 |

### C7H13NO2Si (±0.2 kcal/mol)

| isomer | ΔH relative to the lowest isomer listed (kcal/mol) |
| --- | --- |
| C=C(/C=C/[Si](C)(C)C)[N+](=O)[O-] | 0.0 |
| C=C(/C=C\[Si](C)(C)C)[N+](=O)[O-] | 2.6 |

### C9H16N4O4 (±0.3 kcal/mol)

| isomer | ΔH relative to the lowest isomer listed (kcal/mol) |
| --- | --- |
| CCO[C@@H]1OC[C@H](C)[C@@H](N(N)C#N)[C@@H]1[N+](=O)[O-] | 0.0 |
| CCO[C@@H]1OC[C@H](C)[C@@H](N(N)C#N)[C@H]1[N+](=O)[O-] | 1.8 |
| CCO[C@@H]1OC[C@@H](C)[C@H](N(N)C#N)[C@@H]1[N+](=O)[O-] | 4.5 |
| CCO[C@@H]1OC[C@@H](C)[C@@H](N(N)C#N)[C@H]1[N+](=O)[O-] | 5.8 |